**Geometry (calculated, isolated molecules, Å, at the energy minimum)**

C=C[C@H]1NC[C@H](N(N)B(O)O)[C@](C)(C=C)O1, C9H18BN3O3

34
C=C[C@H]1NC[C@H](N(N)B(O)O)[C@](C)(C=C)O1
C -2.1540 1.2478 -3.8364
C -0.6868 0.9985 1.4174
H -1.5911 -1.4095 0.0857
C 1.5139 1.5395 0.3181
H -1.0583 1.7792 3.3316
H 2.2288 -2.6030 2.8620
H -0.5693 -2.3502 -1.0090
C 0.1883 0.8158 0.2006
H 1.3463 2.6036 0.4717
O 2.8709 -2.4500 2.1694
H 0.5980 2.1731 2.6244
H 1.1815 -0.6922 -0.9167
C -1.5945 0.7812 -1.4371
H -2.0778 -0.9946 -2.2605
H -2.4483 2.6108 -2.2668
N 0.9840 -1.4228 0.9883
H 2.1052 1.1458 1.1428
C 0.4294 -0.6786 -0.1286
H -2.5427 1.9106 -4.5955
H 2.0721 1.4035 -0.6051
H -2.3575 0.7675 -0.6397
O -0.4410 1.4305 -0.9435
H 0.0931 -2.7839 2.1619
N 0.0485 -1.7888 1.9880
O 3.1994 -1.4517 0.0602
N -1.2582 -0.5649 -1.8497
H 4.0915 -1.7468 0.2452
C -2.1083 1.6261 -2.5623
H 0.2144 -1.2747 2.8434
H -1.6620 0.5292 1.3829
H -1.7876 0.2811 -4.1504
B 2.3529 -1.7782 1.0863
C -0.3592 1.6848 2.5124
C -0.8216 -1.3386 -0.6909

Rotational constants (GHz): 0.899, 0.341, 0.310

C=C[C@H]1NC[C@H](N(N)B(O)O)[C@@](C)(C=C)O1, C9H18BN3O3

34
C=C[C@H]1NC[C@H](N(N)B(O)O)[C@@](C)(C=C)O1
H -0.9160 -2.2309 0.3812
C -0.6224 -0.2014 -0.3040
H 0.4305 1.3154 0.7438
H -1.9343 1.4194 0.3175
O -0.5405 0.5021 -1.5575
H 2.1234 -0.9465 -0.3766
N 1.8371 0.7765 -1.5049
N 1.1682 -1.6864 1.8939
H -3.7225 0.1275 1.2976
H 0.8376 -0.7250 -2.4721
H 1.7629 1.7792 -1.3704
H 1.9798 -1.7255 2.4965
C -0.4625 1.7820 -3.9513
C 0.6032 1.0989 -3.5428
C -1.8803 0.3366 0.3190
C 0.5851 0.2506 0.5605
B 0.2108 0.2814 3.0548
H 0.4755 -2.3464 2.2238
O 0.2379 -0.3233 4.2898
C 0.6856 0.3388 -2.2553
H -1.3628 1.8131 -3.3566
N 0.6390 -0.3723 1.8702
H 0.2552 -2.1003 -0.9120
H -2.8659 -1.4506 0.8838
H 1.5073 1.0664 -4.1372
C -2.8687 -0.3702 0.8611
H -1.4713 -1.9107 -1.2660
H 2.7094 0.5276 0.3777
C -0.6858 -1.7031 -0.5411
O -0.2250 1.5773 2.9756
C 1.8944 0.1055 -0.2106
H -0.4466 2.3175 -4.8893
H 0.5452 -1.2286 4.2634
H -0.4834 1.9055 3.8374

Rotational constants (GHz): 0.929, 0.346, 0.315

CC(=O)C(=O)CO, C4H6O3

13
CC(=O)C(=O)CO
O 1.4026 2.2619 -0.9783
C -1.2648 -1.3776 1.1082
C 1.1077 0.8980 -1.0658
O -0.3182 1.2844 0.7937
C 0.1257 0.4870 -0.0031
H -2.1497 -0.7451 1.0633
H -0.8116 -1.2103 2.0850
C -0.2992 -0.9829 0.0360
H 2.0097 0.2902 -0.9532
O 0.1629 -1.7384 -0.7886
H -1.5294 -2.4227 0.9884
H 0.8817 2.6100 -0.2443
H 0.6825 0.6454 -2.0412

Rotational constants (GHz): 5.309, 1.824, 1.381

C[Si](C)(C)[C@H](O)/C=C\C(=O)c1ccc(C#N)cc1, C14H17NO2Si

35
C[Si](C)(C)[C@H](O)/C=C\C(=O)c1ccc(C#N)cc1
C 2.4398 -2.3796 -0.5624
C 1.2260 -4.5801 0.6417
C -0.7711 -0.7232 0.5338
H 2.8999 -1.5098 -1.0077
H -3.3811 1.7484 -1.1224
Si -1.3773 2.9235 -0.2341
C -1.4417 0.3803 0.9297
H -0.2810 -3.2149 1.2896
C -3.1744 2.7394 -0.7164
C 1.2359 -2.2214 0.1272
O 1.3931 0.1158 0.0087
C 0.6608 -0.8428 0.2315
C -1.0280 4.6491 0.3696
H -0.4564 3.1220 -2.5096
H 0.9100 1.4712 1.0402
H -0.4383 1.4382 -1.9784
H -3.4412 3.4715 -1.4802
H -1.7022 4.9277 1.1806
C 3.0286 -6.0261 -0.1635
H -1.3575 -1.6166 0.3704
H 0.7840 2.5586 -1.3856
C -0.9947 1.7524 1.2451
H -0.0065 4.7168 0.7435
H 3.9557 -3.7576 -1.2073
O 0.3403 1.9275 1.6791
H 0.7712 -5.4378 1.1147
C -0.2671 2.4665 -1.6577
H -1.1497 5.3776 -0.4333
C 3.0297 -3.6273 -0.6672
H -2.5195 0.2642 1.0008
N 3.5185 -7.0723 -0.2455
H -3.8353 2.9008 0.1369
C 2.4202 -4.7306 -0.0630
H -1.6259 2.1165 2.0625
C 0.6350 -3.3277 0.7288

Rotational constants (GHz): 1.273, 0.135, 0.132

C1CNCC[C@H]2CCC[C@@H]2C1, C10H19N

30
C1CNCC[C@H]2CCC[C@@H]2C1
N -2.2239 -0.0179 0.5816
C 0.6585 -0.6304 0.2945
H 0.0794 -0.6112 1.2179
C 0.6719 0.8161 -0.2710
H -3.3233 -0.8739 -1.0306
H 3.7251 0.4702 1.2106
H -2.0608 1.3048 -1.0658
H -0.0714 -2.6158 -0.0719
H 2.6669 -1.2374 -0.2372
C -0.4349 1.7023 0.3005
C -1.8758 1.2874 0.0147
H 2.7133 1.3734 -0.7928
H -2.6644 -1.9945 0.1635
H 0.5682 0.7889 -1.3597
C -2.4496 -1.0801 -0.3941
H 2.2253 0.6468 2.1199
C 2.0696 1.3805 0.0883
C 2.6394 0.4214 1.1342
H -1.1110 -0.4462 -1.9463
H -1.5396 -2.1308 -1.9902
C 0.0564 -1.6848 -0.6325
H -3.0484 0.0718 1.1550
H -0.3056 1.7546 1.3864
H -2.5321 2.0462 0.4460
H 2.2101 -1.7225 1.3968
C 2.1166 -0.9270 0.6571
H 2.0147 2.4112 0.4404
C -1.2605 -1.3215 -1.3114
H 0.7852 -1.9002 -1.4208
H -0.2994 2.7183 -0.0832

Rotational constants (GHz): 1.802, 0.881, 0.686

C=Cc1cccc(C(=O)CCC)c1, C12H14O

27
C=Cc1cccc(C(=O)CCC)c1
H 1.0883 -1.1605 -1.9643
H 1.2347 1.5302 -3.4006
C -1.4111 0.1689 2.3212
C -1.1968 0.5522 1.0000
C 1.1625 -0.0691 -1.9807
C 0.0252 0.4983 -1.1600
C -2.5538 0.7377 3.0484
H 2.2872 -1.2295 -4.2349
H -3.7948 0.9118 4.7353
C -2.9345 0.4335 4.2923
H 2.1026 0.1716 -1.4746
H -2.4106 -0.2922 4.8981
C 0.7396 -0.8705 0.8487
H -3.1286 1.4709 2.4945
H 2.3353 0.2221 -5.2300
C 2.3397 -0.1407 -4.2035
H 0.2319 0.1937 -3.8880
C 1.1797 0.4419 -3.4102
C -0.1316 0.0408 0.2568
H 3.2971 0.1316 -3.7577
C -0.5224 -0.7479 2.8994
O -0.7487 1.3063 -1.6331
C 0.5395 -1.2597 2.1714
H -0.6593 -1.0596 3.9253
H 1.5722 -1.2776 0.2936
H 1.2172 -1.9639 2.6324
H -1.8601 1.2596 0.5203

Rotational constants (GHz): 2.293, 0.343, 0.300